# Conformers of CC(=O)[C@]1(C(=O)O)CC[C@@H](/C=N\O)C1 (computed, gas phase, atoms numbered as in the SMILES, hydrogens last, machine-learned potential, ±0.1 kcal/mol)

{"conformer": "1", "shape": "C1-C2-C4-C5 48°; C2-C4-C5-O6 -122°; C4-C5-O7-H18 178°; C9-C10-C11-N12 -85°; C11-N12-O13-H25 -178°", "relative_energy_kcal_per_mol": 0.00}
{"conformer": "2", "shape": "C1-C2-C4-C5 -42°; C2-C4-C5-O6 126°; C4-C5-O7-H18 -178°; C9-C10-C11-N12 -136°; C11-N12-O13-H25 179°", "relative_energy_kcal_per_mol": 0.36}
{"conformer": "3", "shape": "C1-C2-C4-C5 -50°; C2-C4-C5-O6 129°; C4-C5-O7-H18 -178°; C9-C10-C11-N12 -92°; C11-N12-O13-H25 -178°", "relative_energy_kcal_per_mol": 0.41}
{"conformer": "4", "shape": "C1-C2-C4-C5 -48°; C2-C4-C5-O6 129°; C4-C5-O7-H18 -178°; C9-C10-C11-N12 -99°; C11-N12-O13-H25 -178°", "relative_energy_kcal_per_mol": 0.45}
{"conformer": "5", "shape": "C1-C2-C4-C5 54°; C2-C4-C5-O6 21°; C4-C5-O7-H18 -176°; C9-C10-C11-N12 -82°; C11-N12-O13-H25 -178°", "relative_energy_kcal_per_mol": 0.72}